## Electron affinities of radicals, calculated (gas phase, 298.15 K, ±2 kJ/mol)

radical: anion | electron affinity (kJ/mol)
[CH2]C(=O)NCSSCN: [CH2-]C(=O)NCSSCN | 207
CC(=O)[N]CSSCN: CC(=O)[N-]CSSCN | 317